Torsional energies, calculated (gas phase, the rest relaxed at each angle, atoms numbered as in the SMILES, hydrogens last, ±0.1 kcal/mol)

CCC(C)=O

{"c1_c2_c3_c4_angle_degrees": -150, "torsional_energy_kcal_per_mol": 0.6}
{"c1_c2_c3_c4_angle_degrees": -120, "torsional_energy_kcal_per_mol": 1.3}
{"c1_c2_c3_c4_angle_degrees": -90, "torsional_energy_kcal_per_mol": 1.2}
{"c1_c2_c3_c4_angle_degrees": -60, "torsional_energy_kcal_per_mol": 1.3}
{"c1_c2_c3_c4_angle_degrees": -30, "torsional_energy_kcal_per_mol": 1.7}
{"c1_c2_c3_c4_angle_degrees": 0, "torsional_energy_kcal_per_mol": 2.3}
{"c1_c2_c3_c4_angle_degrees": 30, "torsional_energy_kcal_per_mol": 1.7}
{"c1_c2_c3_c4_angle_degrees": 60, "torsional_energy_kcal_per_mol": 1.3}
{"c1_c2_c3_c4_angle_degrees": 90, "torsional_energy_kcal_per_mol": 1.2}
{"c1_c2_c3_c4_angle_degrees": 120, "torsional_energy_kcal_per_mol": 1.3}
{"c1_c2_c3_c4_angle_degrees": 150, "torsional_energy_kcal_per_mol": 0.6}
{"c1_c2_c3_c4_angle_degrees": 180, "torsional_energy_kcal_per_mol": 0.0}

O=C1C[C@@H](CCl)N1

{"c3_c4_c5_cl6_angle_degrees": -150, "torsional_energy_kcal_per_mol": 3.6}
{"c3_c4_c5_cl6_angle_degrees": -120, "torsional_energy_kcal_per_mol": 4.3}
{"c3_c4_c5_cl6_angle_degrees": -90, "torsional_energy_kcal_per_mol": 1.2}
{"c3_c4_c5_cl6_angle_degrees": -60, "torsional_energy_kcal_per_mol": 1.1}
{"c3_c4_c5_cl6_angle_degrees": -30, "torsional_energy_kcal_per_mol": 4.7}
{"c3_c4_c5_cl6_angle_degrees": 0, "torsional_energy_kcal_per_mol": 5.5}
{"c3_c4_c5_cl6_angle_degrees": 30, "torsional_energy_kcal_per_mol": 2.3}
{"c3_c4_c5_cl6_angle_degrees": 60, "torsional_energy_kcal_per_mol": 1.8}
{"c3_c4_c5_cl6_angle_degrees": 90, "torsional_energy_kcal_per_mol": 5.1}
{"c3_c4_c5_cl6_angle_degrees": 120, "torsional_energy_kcal_per_mol": 5.2}
{"c3_c4_c5_cl6_angle_degrees": 150, "torsional_energy_kcal_per_mol": 0.9}
{"c3_c4_c5_cl6_angle_degrees": 180, "torsional_energy_kcal_per_mol": 0.5}